## Electron affinities of radicals (computed, gas phase, 298.15 K, from a machine-learned potential, ±0.7 kcal/mol)

| radical | anion | electron affinity (kcal/mol) |
| --- | --- | --- |
| COC([CH]C(N)=O)(OC)c1ccc([N+](=O)[O-])cc1 | COC([CH-]C(N)=O)(OC)c1ccc([N+](=O)[O-])cc1 | 55.2 |
| COC(CC([NH])=O)(OC)c1ccc([N+](=O)[O-])cc1 | COC(CC([NH-])=O)(OC)c1ccc([N+](=O)[O-])cc1 | 76.5 |
| COC(CC1CC1)(OC)C([NH])=O | COC(CC1CC1)(OC)C([NH-])=O | 70.0 |